## Reaction thermochemistry (computed, isolated molecules, 298.15 K, ±0.04 eV)

reaction: type, reaction enthalpy (eV)
- CC(=O)Oc1cc(-c2ccc(Cl)cc2)no1 + hydrogen chloride (Cl) → CC(=O)Oc1cc(-c2ccccc2)no1 + chlorine (ClCl): reverse of the chlorination of the aromatic ring, 1.272
- CC(C)c1ccc([N+](=O)[O-])c2ccc(N(C)C)cc12 + water (O) → CC(C)c1cccc2ccc(N(C)C)cc12 + nitric acid (O[N+](=O)[O-]): reverse of the nitration of the aromatic ring with nitric acid, 1.212